Conformers, calculated (isolated molecules, atoms numbered as in the SMILES, hydrogens last, ±0.4 kJ/mol):

CN[C@@H]1NCC[C@@H](C(F)F)N1C#C[C@@H]1C[C@H]2CCC[C@H]2N1

conformer  shape                               relative energy (kJ/mol)
1          C1-N2-C3-N4 -66°; C6-C7-C8-F9 55°   0.00
2          C1-N2-C3-N4 67°; C6-C7-C8-F9 -59°   0.08
3          C1-N2-C3-N4 -63°; C6-C7-C8-F9 56°   8.88
4          C1-N2-C3-N4 -67°; C6-C7-C8-F9 -40°  9.67
5          C1-N2-C3-N4 65°; C6-C7-C8-F9 -175°  10.02

CN[C@@H]1NCC[C@H](C(F)F)N1C#C[C@@H]1C[C@@H]2CCC[C@H]2N1

conformer  shape                                relative energy (kJ/mol)
1          C1-N2-C3-N4 -180°; C6-C7-C8-F9 174°  0.00
2          C1-N2-C3-N4 -169°; C6-C7-C8-F9 63°   2.37
3          C1-N2-C3-N4 -168°; C6-C7-C8-F9 62°   2.39
4          C1-N2-C3-N4 -180°; C6-C7-C8-F9 77°   3.14
5          C1-N2-C3-N4 -151°; C6-C7-C8-F9 155°  15.29

CN[C@@H]1NCC[C@H]1C(F)(F)F

conformer  shape                                relative energy (kJ/mol)
1          C1-N2-C3-N4 -73°; C6-C7-C8-F9 173°   0.00
2          C1-N2-C3-N4 -179°; C6-C7-C8-F9 176°  1.10
3          C1-N2-C3-N4 67°; C6-C7-C8-F9 54°     2.13
4          C1-N2-C3-N4 67°; C6-C7-C8-F9 179°    8.29
5          C1-N2-C3-N4 -169°; C6-C7-C8-F9 -67°  10.93

CN[C@@H]1NCC[C@@H]2[C@@H]1CCCC[C@@H]2S(N)(=O)=O

conformer  shape                                                                                                                      relative energy (kJ/mol)
1          C1-N2-C3-N4 -68°; C12-C13-S14-N15 65°; C13-S14-N15-H39 111°; N2 on C3 axial; C13 on C7 equatorial; C9 on C8 equatorial     0.00
2          C1-N2-C3-N4 -68°; C12-C13-S14-N15 -54°; C13-S14-N15-H39 124°; N2 on C3 axial; C13 on C7 equatorial; C9 on C8 equatorial    2.59
3          C1-N2-C3-N4 -68°; C12-C13-S14-N15 -179°; C13-S14-N15-H39 115°; N2 on C3 axial; C13 on C7 equatorial; C9 on C8 equatorial   3.43
4          C1-N2-C3-N4 -59°; C12-C13-S14-N15 68°; C13-S14-N15-H39 111°; N2 on C3 axial; C13 on C7 equatorial; C9 on C8 equatorial     9.59
5          C1-N2-C3-N4 -159°; C12-C13-S14-N15 -178°; C13-S14-N15-H39 115°; N2 on C3 axial; C13 on C7 equatorial; C9 on C8 equatorial  11.90

CN[C@@H]1NCC[C@@H]2[C@H]1CCCC[C@H]2S(N)(=O)=O

conformer  shape                                                                                                                    relative energy (kJ/mol)
1          C1-N2-C3-N4 -165°; C12-C13-S14-N15 63°; C13-S14-N15-H39 -120°; N2 on C3 axial; C13 on C7 equatorial; C9 on C8 axial      0.00
2          C1-N2-C3-N4 -56°; C12-C13-S14-N15 60°; C13-S14-N15-H39 -110°; N2 on C3 axial; C13 on C7 equatorial; C9 on C8 axial       4.20
3          C1-N2-C3-N4 -69°; C12-C13-S14-N15 58°; C13-S14-N15-H39 120°                                                              13.69
4          C1-N2-C3-N4 -66°; C12-C13-S14-N15 87°; C13-S14-N15-H39 118°; N2 on C3 axial; C13 on C7 equatorial; C9 on C8 axial        16.05
5          C1-N2-C3-N4 -68°; C12-C13-S14-N15 -53°; C13-S14-N15-H39 113°; N2 on C3 equatorial; C13 on C7 axial; C9 on C8 equatorial  18.34

CN[C@@H]1NCC[C@H]2[C@@H]1CCCC[C@@H]2S(N)(=O)=O

conformer  shape                                                                                                                       relative energy (kJ/mol)
1          C1-N2-C3-N4 178°; C12-C13-S14-N15 63°; C13-S14-N15-H39 116°; N2 on C3 equatorial; C13 on C7 equatorial; C9 on C8 axial      0.00
2          C1-N2-C3-N4 -178°; C12-C13-S14-N15 -60°; C13-S14-N15-H39 113°; N2 on C3 equatorial; C13 on C7 equatorial; C9 on C8 axial    6.25
3          C1-N2-C3-N4 -74°; C12-C13-S14-N15 -60°; C13-S14-N15-H39 114°; N2 on C3 equatorial; C13 on C7 equatorial; C9 on C8 axial     9.38
4          C1-N2-C3-N4 -178°; C12-C13-S14-N15 -180°; C13-S14-N15-H39 -114°; N2 on C3 equatorial; C13 on C7 equatorial; C9 on C8 axial  9.42
5          C1-N2-C3-N4 -171°; C12-C13-S14-N15 165°; C13-S14-N15-H39 124°; N2 on C3 equatorial; C13 on C7 equatorial; C9 on C8 axial    12.53